Heats of reaction, computed (isolated molecules, 298.15 K, machine-learned potential, ±0.6 kcal/mol):

reaction: reaction enthalpy (kcal/mol)
CC(CS(C)(=O)=O)C(N)=O + ClCl ⇌ CC(CS(=O)(=O)CCl)C(N)=O + Cl: -21.5
CC(CS(C)(=O)=O)N(C)C + C ⇌ CC + CN(C)CCS(C)(=O)=O: 3.5
CC(CS(C)(=O)=O)OO + CSC ⇌ CC(O)CS(C)(=O)=O + CS(C)=O: -45.2
CC(CS(C)(=O)=O)OS(C)(=O)=O + ClCl ⇌ CC(CS(=O)(=O)CCl)OS(C)(=O)=O + Cl: -22.6
CC(CS(C)(=O)=O)S(C)(=O)=O + C ⇌ CC + CS(=O)(=O)CCS(C)(=O)=O: 4.4
CC(CS)C(C)(C)C + C ⇌ CC + CC(C)C(C)CS: 3.6
CC(CS)C(F)(F)F + ClCl ⇌ CC(Cl)(CS)C(F)(F)F + Cl: -27.5
CC(CS)N(C)C + C ⇌ CCN(C)C + CCS: 4.7
CC(CS)OS(C)(=O)=O + C ⇌ CC + CS(=O)(=O)OCCS: 7.1
CC(C[N+](=O)[O-])C(C)(C)C + C ⇌ CC(C)(C)C + CCC[N+](=O)[O-]: 0.9
CC(C[N+](=O)[O-])C(N)=O + ClCl ⇌ NC(=O)C(CCl)C[N+](=O)[O-] + Cl: -27.2
CC(C[N+](=O)[O-])C1CC1 + [H][H] ⇌ CCCC(C)C[N+](=O)[O-]: -35.0